Electron affinities of radicals, calculated (gas phase, 298.15 K, from a machine-learned potential, ±1.9 kJ/mol)

{"radical": "Oc1ccc([S])cc1", "anion": "Oc1ccc([S-])cc1", "electron_affinity_kj_per_mol": 212}
{"radical": "[O]c1ccc(S)cc1", "anion": "[O-]c1ccc(S)cc1", "electron_affinity_kj_per_mol": 234}